Calculated positions (Å), relaxed molecules. Atoms in the order of the SMILES, hydrogens last

# C#C/C=[O+]\[O-]

Positions:
C1 -1.00 1.42 -0.13
C2 -0.36 0.44 0.16
C3 0.35 -0.69 0.57
O4 1.07 -1.39 -0.25
O5 1.13 -1.00 -1.52
H6 -1.55 2.29 -0.41
H7 0.36 -1.07 1.58

Bonds of each atom but hydrogen, with their lengths:
C1: C2 1.21, H6 1.07
C2: C1 1.21, C3 1.40
C3: C2 1.40, O4 1.30, H7 1.08
O4: C3 1.30, O5 1.33
O5: O4 1.33

Angles: C1–C2–C3 177°, C2–C3–O4 122°, C3–O4–O5 118°

C3=O4 Z: C2 and O5 on the same side

# C=C[C@@H](O/C=C\CCO)B(O)O

Positions:
C1 2.37 -1.46 -2.63
C2 1.26 -1.29 -1.92
C3 1.20 -0.48 -0.66
O4 0.05 0.38 -0.63
C5 -1.13 -0.26 -0.38
C6 -2.20 0.38 0.10
C7 -2.19 1.83 0.49
C8 -1.57 2.06 1.87
O9 -0.21 1.65 1.92
B10 1.35 -1.36 0.69
O11 2.05 -2.53 0.65
O12 0.86 -0.97 1.87
H13 3.30 -0.97 -2.36
H14 2.39 -2.10 -3.51
H15 0.35 -1.78 -2.23
H16 2.05 0.21 -0.66
H17 -1.16 -1.32 -0.61
H18 -3.09 -0.20 0.25
H19 -3.21 2.22 0.50
H20 -1.63 2.42 -0.24
H21 -2.09 1.48 2.63
H22 -1.65 3.12 2.13
H23 0.18 1.85 1.06
H24 2.34 -2.75 -0.24
H25 0.39 -0.12 1.89

Bonds of each atom but hydrogen, with their lengths:
C1: C2 1.33, H13 1.09, H14 1.09
C2: C1 1.33, C3 1.50, H15 1.08
C3: C2 1.50, O4 1.44, B10 1.62, H16 1.09
O4: C3 1.44, C5 1.37
C5: O4 1.37, C6 1.34, H17 1.09
C6: C5 1.34, C7 1.50, H18 1.07
C7: C6 1.50, C8 1.53, H19 1.09, H20 1.09
C8: C7 1.53, O9 1.42, H21 1.09, H22 1.09
O9: C8 1.42, H23 0.97
B10: C3 1.62, O11 1.36, O12 1.34
O11: B10 1.36, H24 0.96
O12: B10 1.34, H25 0.97

Angles: C1–C2–C3 123°, C2–C3–O4 112°, C2–C3–B10 114°, O4–C3–B10 112°, C3–O4–C5 115°, O4–C5–C6 122°, C5–C6–C7 123°, C6–C7–C8 112°, C7–C8–O9 112°, C3–B10–O11 119°, C3–B10–O12 123°, O11–B10–O12 118°

C3 [C@@H]: H16, O4, B10 clockwise seen from C2
C5=C6 Z: O4 and C7 on the same side

# C=C[C@@H](C[C@H](C=C)[N+](=O)[O-])C(=O)OC

Positions:
C1 2.00 -0.03 1.96
C2 1.83 -0.01 0.64
C3 0.58 -0.49 -0.04
C4 -0.16 0.66 -0.75
C5 -0.67 1.70 0.25
C6 -1.74 1.18 1.15
C7 -1.63 1.23 2.48
N8 -1.23 2.85 -0.56
O9 -0.65 3.92 -0.50
O10 -2.22 2.62 -1.23
C11 0.90 -1.52 -1.10
O12 1.89 -1.50 -1.79
O13 -0.07 -2.43 -1.21
C14 0.13 -3.39 -2.25
H15 2.92 0.32 2.40
H16 1.24 -0.42 2.62
H17 2.61 0.36 -0.02
H18 -0.10 -0.94 0.69
H19 0.52 1.14 -1.46
H20 -1.01 0.27 -1.31
H21 0.15 2.14 0.81
H22 -2.60 0.74 0.67
H23 -0.77 1.67 2.96
H24 -2.41 0.83 3.11
H25 0.23 -2.89 -3.21
H26 -0.75 -4.03 -2.23
H27 1.03 -3.97 -2.05

Bonds of each atom but hydrogen, with their lengths:
C1: C2 1.33, H15 1.08, H16 1.08
C2: C1 1.33, C3 1.50, H17 1.09
C3: C2 1.50, C4 1.54, C11 1.51, H18 1.09
C4: C3 1.54, C5 1.53, H19 1.09, H20 1.09
C5: C4 1.53, C6 1.49, N8 1.51, H21 1.09
C6: C5 1.49, C7 1.34, H22 1.08
C7: C6 1.34, H23 1.08, H24 1.08
N8: C5 1.51, O9 1.22, O10 1.22
O9: N8 1.22
O10: N8 1.22
C11: C3 1.51, O12 1.21, O13 1.33
O12: C11 1.21
O13: C11 1.33, C14 1.43
C14: O13 1.43, H25 1.09, H26 1.09, H27 1.09

Angles: C1–C2–C3 123°, C2–C3–C4 112°, C2–C3–C11 111°, C4–C3–C11 107°, C3–C4–C5 111°, C4–C5–C6 113°, C4–C5–N8 107°, C6–C5–N8 109°, C5–C6–C7 122°, C5–N8–O9 118°, C5–N8–O10 117°, O9–N8–O10 125°, C3–C11–O12 124°, C3–C11–O13 112°, O12–C11–O13 124°, C11–O13–C14 115°

C3 [C@@H]: H18, C4, C11 clockwise seen from C2
C5 [C@H]: H21, C6, N8 anticlockwise seen from C4

# C=C(/C=C/[S@@](C)=O)[C@@H]1CO1

Positions:
C1 0.03 1.06 2.53
C2 0.16 0.93 1.20
C3 -0.88 0.29 0.40
C4 -0.80 0.04 -0.91
S5 -2.20 -0.68 -1.73
C6 -1.37 -2.19 -2.24
O7 -3.18 -1.06 -0.69
C8 1.38 1.41 0.50
C9 2.64 0.67 0.57
O10 2.45 1.88 1.32
H11 0.80 1.54 3.11
H12 -0.86 0.70 3.03
H13 -1.79 -0.01 0.91
H14 0.04 0.30 -1.54
H15 -2.10 -2.78 -2.79
H16 -1.04 -2.72 -1.35
H17 -0.52 -1.94 -2.89
H18 1.20 2.03 -0.38
H19 3.36 0.75 -0.24
H20 2.67 -0.23 1.17

Bonds of each atom but hydrogen, with their lengths:
C1: C2 1.34, H11 1.08, H12 1.08
C2: C1 1.34, C3 1.46, C8 1.49
C3: C2 1.46, C4 1.34, H13 1.09
C4: C3 1.34, S5 1.78, H14 1.08
S5: C4 1.78, C6 1.80, O7 1.48
C6: S5 1.80, H15 1.09, H16 1.09, H17 1.10
O7: S5 1.48
C8: C2 1.49, C9 1.46, O10 1.43, H18 1.09
C9: C8 1.46, O10 1.44, H19 1.09, H20 1.08
O10: C8 1.43, C9 1.44

Angles: C1–C2–C3 121°, C1–C2–C8 121°, C3–C2–C8 118°, C2–C3–C4 125°, C3–C4–S5 119°, C4–S5–C6 96°, C4–S5–O7 108°, C6–S5–O7 107°, C2–C8–C9 121°, C2–C8–O10 117°, C9–C8–O10 60°, C8–C9–O10 59°, C8–O10–C9 61°

C3=C4 E: C2 and S5 on opposite sides